# Effects of one substituent, computed (isolated molecules, 298.15 K, ±0.5 kcal/mol)

## Bond dissociation enthalpy

| substituent | molecule | product | bond dissociation enthalpy (kcal/mol) |
| --- | --- | --- | --- |
| 4-cyanophenyl | C=C(C)CC(=O)Cc1ccc(C#N)cc1 | C=C(C)C[C]=O + [CH2]c1ccc(C#N)cc1 | 71.1 |
| trifluoromethoxy | C=C(C)CC(=O)COC(F)(F)F | C=C(C)C[C]=O + [CH2]OC(F)(F)F | 81.5 |
| hydroxy | C=C(C)CC(=O)CO | C=C(C)C[C]=O + [CH2]O | 82.2 |
| H | C=C(C)CC(C)=O | C=C(C)C[C]=O + [CH3] | 84.2 |
| 2-hydroxyethyl | C=C(C)CC(=O)CCCO | C=C(C)C[C]=O + [CH2]CCO | 85.0 |

| substituent | molecule | product | bond dissociation enthalpy (kcal/mol) |
| --- | --- | --- | --- |
| dihydroxyboryl | OB(O)c1ncccn1 | OB(O)c1nc[c]cn1 + [H] | 114.3 |
| propynyl | CC#Cc1ncccn1 | CC#Cc1nc[c]cn1 + [H] | 114.6 |
| 2-thienyl | c1cnc(-c2cccs2)nc1 | [c]1cnc(-c2cccs2)nc1 + [H] | 115.0 |
| acetoxy | CC(=O)Oc1ncccn1 | CC(=O)Oc1nc[c]cn1 + [H] | 115.6 |
| fluoro | Fc1ncccn1 | Fc1nc[c]cn1 + [H] | 116.1 |

## Oxidation of the sulfur atom with hydrogen peroxide with OO

| substituent | molecule | product | reaction enthalpy (kcal/mol) |
| --- | --- | --- | --- |
| 2-hydroxyethyl | C=CSC(C=C)CCO | C=CC(CCO)S(=O)C=C + O | -52.5 |
| chloro | C=CSC(Cl)C=C | C=CC(Cl)S(=O)C=C + O | -50.4 |
| fluoromethyl | C=CSC(C=C)CF | C=CC(CF)S(=O)C=C + O | -50.4 |
| cyano | C=CSC(C#N)C=C | C=CC(C#N)S(=O)C=C + O | -50.3 |
| formyl | C=CSC(C=C)C=O | C=CC(C=O)S(=O)C=C + O | -48.9 |